Effects of one substituent (calculated, gas phase, 298.15 K, from a machine-learned potential, ±0.5 kcal/mol):

Bond dissociation enthalpy

| substituent | molecule | product | bond dissociation enthalpy (kcal/mol) |
| --- | --- | --- | --- |
| ethynyl | C#CC(O)(CNC(C)=O)OC | C#C[C](O)CNC(C)=O + C[O] | 76.7 |
| carboxy | COC(O)(CNC(C)=O)C(=O)O | C[O] + CC(=O)NC[C](O)C(=O)O | 77.9 |
| silyl | COC(O)([SiH3])CNC(C)=O | C[O] + CC(=O)NC[C](O)[SiH3] | 79.0 |
| difluoromethyl | COC(O)(CNC(C)=O)C(F)F | C[O] + CC(=O)NC[C](O)C(F)F | 85.7 |
| H | COC(O)CNC(C)=O | C[O] + CC(=O)NC[CH]O | 88.9 |
| hydroxy | COC(O)(O)CNC(C)=O | C[O] + CC(=O)NC[C](O)O | 93.8 |

| substituent | molecule | product | bond dissociation enthalpy (kcal/mol) |
| --- | --- | --- | --- |
| fluoro | C=Cc1cccc(OCF)c1 | C=Cc1c[c]ccc1 + [O]CF | 98.6 |
| bromo | C=Cc1cccc(OCBr)c1 | C=Cc1c[c]ccc1 + [O]CBr | 100.4 |
| methoxy | C=Cc1cccc(OCOC)c1 | C=Cc1c[c]ccc1 + COC[O] | 100.7 |
| dimethylamino | C=Cc1cccc(OCN(C)C)c1 | C=Cc1c[c]ccc1 + CN(C)C[O] | 101.4 |
| formyl | C=Cc1cccc(OCC=O)c1 | C=Cc1c[c]ccc1 + [O]CC=O | 101.7 |
| vinyl | C=CCOc1cccc(C=C)c1 | C=CC[O] + C=Cc1c[c]ccc1 | 102.0 |
| phenyl | C=Cc1cccc(OCc2ccccc2)c1 | C=Cc1c[c]ccc1 + [O]Cc1ccccc1 | 102.3 |
| methylsulfonyl | C=Cc1cccc(OCS(C)(=O)=O)c1 | C=Cc1c[c]ccc1 + CS(=O)(=O)C[O] | 102.5 |

Proton affinity

| substituent | molecule | product | proton affinity (kcal/mol) |
| --- | --- | --- | --- |
| bromo | NCCNC(=O)C(N)Br | NCCNC(=[OH+])C(N)Br | 219.0 |
| carboxy | NCCNC(=O)C(N)C(=O)O | NCCNC(=[OH+])C(N)C(=O)O | 220.7 |
| fluoro | NCCNC(=O)C(N)F | NCCNC(=[OH+])C(N)F | 221.9 |
| acetyl | CC(=O)C(N)C(=O)NCCN | CC(=O)C(N)C(=[OH+])NCCN | 223.5 |
| methylthio | CSC(N)C(=O)NCCN | CSC(N)C(=[OH+])NCCN | 228.9 |
| dimethylamino | CN(C)C(N)C(=O)NCCN | CN(C)C(N)C(=[OH+])NCCN | 231.1 |
| 2-oxopropyl | CC(=O)CC(N)C(=O)NCCN | CC(=O)CC(N)C(=[OH+])NCCN | 231.6 |
| cyclopropyl | NCCNC(=O)C(N)C1CC1 | NCCNC(=[OH+])C(N)C1CC1 | 237.4 |